Calculated reaction energies (gas phase, 298.15 K, ±0.6 kcal/mol)

reaction,type,heat of reaction (kcal/mol),ΔG (kcal/mol)
C=C(C)CC(Cl)C(C)=O + water (O) = CC(=O)C(Cl)CC(C)CO,addition of water to the C=C bond,-6.3,4.9
C=C(C)CC(Cl)C(C)=O + methanol (CO) = C=C(C)CC(Cl)C(C)(O)OC,addition of methanol to the carbonyl group,-9.7,4.3
C=C(C)CC(Cl)C(C)=O + water (O) = C=C(C)CC(O)C(C)=O + hydrogen chloride (Cl),exchange of chlorine for hydroxyl,1.5,2.7
C=C(C)CC(Cl)C(C)=O + hydrogen chloride (Cl) = CC(=O)C(Cl)CC(C)CCl,addition of hydrogen chloride to the C=C bond,-13.4,-2.3